# Bonds broken and formed, calculated (isolated molecules, 298.15 K, bond dissociation enthalpies in kcal/mol, machine-learned potential, ±0.5 kcal/mol)

Nc1ccc(C=C[N+](=O)[O-])cc1 + methane, C -> CC=C[N+](=O)[O-] + aniline, Nc1ccccc1: ΔH 8.0 kcal/mol
  broken: C-C in Nc1ccc(C=C[N+](=O)[O-])cc1 122.6, C-H in methane, C 104.7
  formed: C-C in CC=C[N+](=O)[O-] 105.7, C-H in aniline, Nc1ccccc1 113.6

O=C(O)C=CCO + chloromethane, CCl -> ethanol, CCO + O=C(O)C=CCl: ΔH 0.5 kcal/mol
  broken: C-C in O=C(O)C=CCO 99.4, C-Cl in chloromethane, CCl 83.6
  formed: C-C in ethanol, CCO 87.0, C-Cl in O=C(O)C=CCl 95.5

O=C(O)C=CS + hydrogen bromide, Br -> SC=CBr + formic acid, O=CO: ΔH 14.9 kcal/mol
  broken: C-C in O=C(O)C=CS 107.7, Br-H in hydrogen bromide, Br 87.2
  formed: C-Br in SC=CBr 81.6, C-H in formic acid, O=CO 98.4